## Reaction thermochemistry (calculated, isolated molecules, 298.15 K, ±0.03 eV)

reaction	reaction enthalpy (eV)	ΔG (eV)
C=CC(OCC=COC(C)=O)C(=C)C + C=CC=C → C=CC(OCC=COC(C)=O)C1(C)CC=CCC1	-1.644	-0.962
CC#CCOP(C)(=O)OC + ClCl → COP(C)(=O)OCC#CCCl + Cl	-1.040	-0.988
O=C(NC([N+](=O)[O-])[N+](=O)[O-])c1ccccc1 + 3 [H][H] → NC(NC(=O)c1ccccc1)[N+](=O)[O-] + 2 O	-5.138	-4.976
BrC=COc1ccccc1 + ClCl → Clc1ccccc1OC=CBr + Cl	-1.155	-1.130
c1nnc2c(n1)CNC1CCCCC21 + ClCl → ClC1CCCC2c3nncnc3CNC12 + Cl	-1.408	-1.377
CCC=CCc1ccccc1 + C → C=CCc1ccccc1 + CCC	0.214	0.147
CSc1cscc1SC + ClCl → CSc1csc(Cl)c1SC + Cl	-1.085	-1.088